Computed proton affinities (isolated molecules, 298.15 K, machine-learned potential, ±0.5 kcal/mol)

**COc1ncccc1N**

ion formed: atom | proton affinity (kcal/mol)
COc1[nH+]cccc1N: N | 224.5
COc1ncccc1[NH3+]: N | 210.9
C[OH+]c1ncccc1N: O | 193.1

**CP(C)c1cccnc1**

CP(C)c1ccc[nH+]c1: N | 225.6
C[PH+](C)c1cccnc1: P | 225.4

**CS(=O)c1ccccn1**

CS(=O)c1cccc[nH+]1: N | 221.1
CS(=[OH+])c1ccccn1: O | 217.3

**CS(=O)c1cccnc1**

CS(=O)c1ccc[nH+]c1: N | 218.8
CS(=[OH+])c1cccnc1: O | 210.3

**CSc1ncccc1C**

CSc1[nH+]cccc1C: N | 226.1
C[SH+]c1ncccc1C: S | 199.9

**CSc1ncccc1O**

CSc1[nH+]cccc1O: N | 223.3
C[SH+]c1ncccc1O: S | 200.2